# Bond dissociation enthalpies (calculated, isolated molecules, 298.15 K, machine-learned potential, ±2 kJ/mol)

## c1cc(C2=NNCC2)ccn1

bond: radicals formed, bond dissociation enthalpy (kJ/mol)
C-H: [CH]1CNN=C1c1ccncc1 + hydrogen atom ([H]), 345
N-H: c1cc(C2=N[N]CC2)ccn1 + hydrogen atom ([H]), 351
C-H: [CH]1CC(c2ccncc2)=NN1 + hydrogen atom ([H]), 369
C-H: [c]1cc(C2=NNCC2)ccn1 + hydrogen atom ([H]), 448
C-H: [c]1cnccc1C1=NNCC1 + hydrogen atom ([H]), 472
C-C: [c]1ccncc1 + [C]1=NNCC1, 502

## CCS(=O)(=O)NCc1ccccc1

C-S: ethyl radical ([CH2]C) + O=[S](=O)NCc1ccccc1, 315
N-S: CC[S](=O)=O + [NH]Cc1ccccc1, 319
C-N: CCS([NH])(=O)=O + benzyl radical ([CH2]c1ccccc1), 322
C-H: CCS(=O)(=O)N[CH]c1ccccc1 + hydrogen atom ([H]), 356
C-C: methyl radical ([CH3]) + [CH2]S(=O)(=O)NCc1ccccc1, 392
C-C: [CH2]NS(=O)(=O)CC + phenyl radical ([c]1ccccc1), 414
C-H: C[CH]S(=O)(=O)NCc1ccccc1 + hydrogen atom ([H]), 420
N-H: CCS(=O)(=O)[N]Cc1ccccc1 + hydrogen atom ([H]), 425
C-H: [CH2]CS(=O)(=O)NCc1ccccc1 + hydrogen atom ([H]), 426
C-H: CCS(=O)(=O)NCc1c[c]ccc1 + hydrogen atom ([H]), 472
C-H: CCS(=O)(=O)NCc1cc[c]cc1 + hydrogen atom ([H]), 473
C-H: CCS(=O)(=O)NCc1[c]cccc1 + hydrogen atom ([H]), 473

## OCCC1C=C1c1ccc(Cl)cc1

C-C: [CH2]O + [CH2]C1C=C1c1ccc(Cl)cc1, 347
C-C: [CH2]CO + Clc1ccc(C2=C[CH]2)cc1, 376
C-O: hydroxyl radical ([OH]) + [CH2]CC1C=C1c1ccc(Cl)cc1, 396
C-H: O[CH]CC1C=C1c1ccc(Cl)cc1 + hydrogen atom ([H]), 399
C-H: OC[CH]C1C=C1c1ccc(Cl)cc1 + hydrogen atom ([H]), 401
C-Cl: OCCC1C=C1c1cc[c]cc1 + chlorine atom ([Cl]), 406
C-H: OCC[C]1C=C1c1ccc(Cl)cc1 + hydrogen atom ([H]), 407
O-H: [O]CCC1C=C1c1ccc(Cl)cc1 + hydrogen atom ([H]), 440
C-H: OCCC1[C]=C1c1ccc(Cl)cc1 + hydrogen atom ([H]), 453
C-H: OCCC1C=C1c1[c]cc(Cl)cc1 + hydrogen atom ([H]), 475
C-H: OCCC1C=C1c1c[c]c(Cl)cc1 + hydrogen atom ([H]), 478
C-C: OCCC1[C]=C1 + Clc1cc[c]cc1, 491

## NCOC(=S)CCc1ccccc1

C-O: [CH2]N + [O]C(=S)CCc1ccccc1, 273
C-C: [CH2]C(=S)OCN + benzyl radical ([CH2]c1ccccc1), 288
C-H: NCOC(=S)[CH]Cc1ccccc1 + hydrogen atom ([H]), 375
C-C: NCO[C]=S + [CH2]Cc1ccccc1, 378
C-H: NCOC(=S)C[CH]c1ccccc1 + hydrogen atom ([H]), 380
C-N: amino radical ([NH2]) + [CH2]OC(=S)CCc1ccccc1, 390
C-O: NC[O] + S=[C]CCc1ccccc1, 406
C-H: N[CH]OC(=S)CCc1ccccc1 + hydrogen atom ([H]), 410
N-H: [NH]COC(=S)CCc1ccccc1 + hydrogen atom ([H]), 439
C-C: [CH2]CC(=S)OCN + phenyl radical ([c]1ccccc1), 440
C-H: NCOC(=S)CCc1c[c]ccc1 + hydrogen atom ([H]), 471
C-H: NCOC(=S)CCc1cc[c]cc1 + hydrogen atom ([H]), 473
C-H: NCOC(=S)CCc1[c]cccc1 + hydrogen atom ([H]), 473

## NC(C(=O)NCC(=O)O)C1CC1

C-N: amino radical ([NH2]) + O=C(O)CNC(=O)[CH]C1CC1, 339
C-C: N[CH]C1CC1 + O=[C]NCC(=O)O, 346
C-H: NC(C(=O)N[CH]C(=O)O)C1CC1 + hydrogen atom ([H]), 348
C-C: [CH2]NC(=O)C(N)C1CC1 + O=[C]O, 356
C-H: N[C](C(=O)NCC(=O)O)C1CC1 + hydrogen atom ([H]), 358
C-C: N[CH]C(=O)NCC(=O)O + [CH]1CC1, 362
C-N: [NH]C(=O)C(N)C1CC1 + [CH2]C(=O)O, 393
C-N: NC([C]=O)C1CC1 + [NH]CC(=O)O, 413
N-H: [NH]C(C(=O)NCC(=O)O)C1CC1 + hydrogen atom ([H]), 424
C-H: NC([C]1CC1)C(=O)NCC(=O)O + hydrogen atom ([H]), 450
C-H: NC(C(=O)NCC(=O)O)C1[CH]C1 + hydrogen atom ([H]), 456
C-O: NC(C(=O)NC[C]=O)C1CC1 + hydroxyl radical ([OH]), 458
O-H: NC(C(=O)NCC([O])=O)C1CC1 + hydrogen atom ([H]), 461
N-H: NC(C(=O)[N]CC(=O)O)C1CC1 + hydrogen atom ([H]), 464

## C=COC(=O)Cc1ccc(Cl)cc1

C-O: C=C[O] + O=[C]Cc1ccc(Cl)cc1, 318
C-C: C=CO[C]=O + [CH2]c1ccc(Cl)cc1, 336
C-H: C=COC(=O)[CH]c1ccc(Cl)cc1 + hydrogen atom ([H]), 349
C-Cl: C=COC(=O)Cc1cc[c]cc1 + chlorine atom ([Cl]), 406
C-C: [CH2]C(=O)OC=C + Clc1cc[c]cc1, 412
C-O: vinyl radical ([CH]=C) + [O]C(=O)Cc1ccc(Cl)cc1, 421
C-H: C=[C]OC(=O)Cc1ccc(Cl)cc1 + hydrogen atom ([H]), 473
C-H: C=COC(=O)Cc1[c]cc(Cl)cc1 + hydrogen atom ([H]), 474
C-H: [CH]=COC(=O)Cc1ccc(Cl)cc1 + hydrogen atom ([H]), 477
C-H: C=COC(=O)Cc1c[c]c(Cl)cc1 + hydrogen atom ([H]), 479

## CSc1ccc2ccc(C#N)cc2n1

C-S: methyl radical ([CH3]) + N#Cc1ccc2ccc([S])nc2c1, 320
C-S: C[S] + N#Cc1ccc2cc[c]nc2c1, 358
C-H: [CH2]Sc1ccc2ccc(C#N)cc2n1 + hydrogen atom ([H]), 397
C-H: CSc1c[c]c2ccc(C#N)cc2n1 + hydrogen atom ([H]), 472
C-H: CSc1ccc2[c]cc(C#N)cc2n1 + hydrogen atom ([H]), 475
C-H: CSc1[c]cc2ccc(C#N)cc2n1 + hydrogen atom ([H]), 476
C-H: CSc1ccc2c[c]c(C#N)cc2n1 + hydrogen atom ([H]), 481
C-H: CSc1ccc2ccc(C#N)[c]c2n1 + hydrogen atom ([H]), 488
C-C: CSc1ccc2cc[c]cc2n1 + [C]#N, 558

## SCCC(Cl)Cc1ccccc1

C-S: sulfanyl radical ([SH]) + [CH2]CC(Cl)Cc1ccccc1, 315
C-C: SCC[CH]Cl + benzyl radical ([CH2]c1ccccc1), 322
C-C: [CH2]S + [CH2]C(Cl)Cc1ccccc1, 353
C-Cl: SCC[CH]Cc1ccccc1 + chlorine atom ([Cl]), 360
S-H: [S]CCC(Cl)Cc1ccccc1 + hydrogen atom ([H]), 364
C-C: [CH2]CS + Cl[CH]Cc1ccccc1, 371
C-H: SCCC(Cl)[CH]c1ccccc1 + hydrogen atom ([H]), 373
C-H: S[CH]CC(Cl)Cc1ccccc1 + hydrogen atom ([H]), 394
C-H: SCC[C](Cl)Cc1ccccc1 + hydrogen atom ([H]), 404
C-H: SC[CH]C(Cl)Cc1ccccc1 + hydrogen atom ([H]), 408
C-C: [CH2]C(Cl)CCS + phenyl radical ([c]1ccccc1), 431
C-H: SCCC(Cl)Cc1[c]cccc1 + hydrogen atom ([H]), 471
C-H: SCCC(Cl)Cc1c[c]ccc1 + hydrogen atom ([H]), 471
C-H: SCCC(Cl)Cc1cc[c]cc1 + hydrogen atom ([H]), 473